## Bonds broken and formed (calculated, gas phase, 298.15 K, bond dissociation enthalpies in kJ/mol, ±1.9 kJ/mol)

CC(C)CCC=O + N -> CN + CCCCC=O
Broken: C-C in CC(C)CCC=O 367.8, N-H in N 448.6
Formed: C-N in CN 352.4, C-H in CCCCC=O 412.6
ΔH = 816.4 - 765.0 = 51.4 kJ/mol